## Bond strengths (computed, isolated molecules, 298.15 K, machine-learned potential, ±0.019 eV)

### C#CCC(C)C=O

bond: radicals formed | bond dissociation enthalpy (eV)
- C-C: [C]#C + [CH2]C(C)C=O | 5.411
- C-C: C#C[CH2] + C[CH]C=O | 2.920
- C-C: C#CC[CH]C=O + [CH3] | 3.501
- C-C: C#CC[CH]C + [CH]=O | 3.567
- C-H: [C]#CCC(C)C=O + [H] | 5.792
- C-H: C#C[CH]C(C)C=O + [H] | 3.844
- C-H: C#CC[C](C)C=O + [H] | 3.793
- C-H: C#CCC([CH2])C=O + [H] | 4.395
- C-H: C#CCC(C)[C]=O + [H] | 3.848

### O=CC=CC=CO

- C-C: [CH]=O + [CH]=CC=CO | 4.337
- C-C: [CH]=CC=O + [CH]=CO | 5.232
- C-O: [CH]=CC=CC=O + [OH] | 4.832
- C-H: O=[C]C=CC=CO + [H] | 3.908
- C-H: O=C[C]=CC=CO + [H] | 4.919
- C-H: O=CC=[C]C=CO + [H] | 4.422
- C-H: O=CC=C[C]=CO + [H] | 4.518
- C-H: O=CC=CC=[C]O + [H] | 4.771
- O-H: [O]C=CC=CC=O + [H] | 3.350